Geometry and vibrations of Cc1nc(C(C)(C)C)co1, C8H13NO, computed (gas phase, Å, at the energy minimum)

Frequencies (harmonic, cm-1): 58, 93, 126, 164, 228, 248, 280, 287, 306, 318, 347, 369, 447, 495, 575, 658, 714, 728, 775, 846, 943, 950, 958, 966, 989, 1040, 1055, 1055, 1071, 1134, 1181, 1236, 1250, 1268, 1342, 1357, 1396, 1400, 1422, 1426, 1484, 1489, 1494, 1496, 1496, 1507, 1510, 1527, 1635, 1639, 3028, 3029, 3033, 3059, 3103, 3106, 3106, 3111, 3123, 3126, 3126, 3170, 3302
Zero-point energy: 521.6 kJ/mol
Entropy at 298.15 K (vibrations below 60 cm^-1 counted as 60): 418.5 J/(mol K)
Rotational constants (GHz): 2.762, 0.866, 0.773

23
C8H13NO
H 2.1954 -1.6344 3.3678
H 2.9225 -2.5010 2.0171
C -0.6728 0.6772 -0.7894
C -0.6127 -1.5050 0.6001
H -0.1228 1.5826 -2.6741
H -1.1561 2.7839 -0.7458
O 0.2952 -2.0778 1.4549
H -2.7420 0.1350 -0.4147
H -2.4698 0.9762 -1.9412
C -2.0560 0.2359 -1.2565
C -0.1011 -0.3387 0.1516
H -1.4517 1.9510 0.7871
H -1.5257 -2.0438 0.4361
H 3.2414 -0.7692 2.2269
C 2.4935 -1.5489 2.3245
H 1.2585 1.1108 -1.6705
C -0.7751 2.0215 -0.0651
C 1.3299 -1.2055 1.4757
H 0.2026 2.3342 0.2978
H 0.3357 -0.1210 -2.5384
H -2.0086 -0.7190 -1.7815
C 0.2602 0.8206 -1.9939
N 1.1593 -0.1644 0.7315